Calculated conformers (gas phase, atoms numbered as in the SMILES, hydrogens last, ±0.4 kJ/mol)

**COc1cccc(NN)c1C#Cn1ccnn1**

conformer,shape,ΔE (kJ/mol)
1,C1-O2-C3-C4 0°; C6-C7-N8-N9 -21°; C7-N8-N9-H25 -97°,0.0
2,C1-O2-C3-C4 -1°; C6-C7-N8-N9 21°; C7-N8-N9-H25 -80°,0.0
3,C1-O2-C3-C4 -1°; C6-C7-N8-N9 -22°; C7-N8-N9-H25 -37°,0.5
4,C1-O2-C3-C4 -1°; C6-C7-N8-N9 -24°; C7-N8-N9-H25 83°,3.6
5,C1-O2-C3-C4 0°; C6-C7-N8-N9 -136°; C7-N8-N9-H25 -91°,9.3

**CC(C)CC[C@H]1CO1**

conformer,shape,ΔE (kJ/mol)
1,C1-C2-C4-C5 -176°; C2-C4-C5-C6 59°; C4-C5-C6-C7 -154°,0.0
2,C1-C2-C4-C5 61°; C2-C4-C5-C6 174°; C4-C5-C6-C7 -144°,0.3
3,C1-C2-C4-C5 -64°; C2-C4-C5-C6 -176°; C4-C5-C6-C7 92°,1.7
4,C1-C2-C4-C5 178°; C2-C4-C5-C6 -61°; C4-C5-C6-C7 -139°,2.0
5,C1-C2-C4-C5 -63°; C2-C4-C5-C6 -65°; C4-C5-C6-C7 101°,2.0

**C/N=C(/CN(C)C)C(=O)O**

conformer,shape,ΔE (kJ/mol)
1,N2-C3-C4-N5 -120°; C3-C4-N5-C6 73°; N2-C3-C8-O9 -34°; C3-C8-O10-H22 1°; hydrogen bond O10-H···N5 1.74 Å,0.0
2,N2-C3-C4-N5 131°; C3-C4-N5-C6 -70°; N2-C3-C8-O9 -57°; C3-C8-O10-H22 178°,13.6
3,N2-C3-C4-N5 -131°; C3-C4-N5-C6 72°; N2-C3-C8-O9 -111°; C3-C8-O10-H22 178°,15.2
4,N2-C3-C4-N5 103°; C3-C4-N5-C6 69°; N2-C3-C8-O9 -43°; C3-C8-O10-H22 -180°,25.6